## Bond strengths of CSSCC(C)=O (calculated, gas phase, 298.15 K, ±0.4 kcal/mol)

{"bond": "C-H", "radicals_formed": "[CH2]C(=O)CSSC + [H]", "bond_dissociation_enthalpy_kcal_per_mol": 96.3}
{"bond": "C-H", "radicals_formed": "[CH2]SSCC(C)=O + [H]", "bond_dissociation_enthalpy_kcal_per_mol": 96.0}
{"bond": "C-H", "radicals_formed": "CSS[CH]C(C)=O + [H]", "bond_dissociation_enthalpy_kcal_per_mol": 87.0}
{"bond": "C-C", "radicals_formed": "CSSC[C]=O + [CH3]", "bond_dissociation_enthalpy_kcal_per_mol": 84.6}
{"bond": "C-C", "radicals_formed": "[CH2]SSC + C[C]=O", "bond_dissociation_enthalpy_kcal_per_mol": 77.3}
{"bond": "S-S", "radicals_formed": "C[S] + CC(=O)C[S]", "bond_dissociation_enthalpy_kcal_per_mol": 65.3}
{"bond": "C-S", "radicals_formed": "[CH3] + CC(=O)CS[S]", "bond_dissociation_enthalpy_kcal_per_mol": 60.2}
{"bond": "C-S", "radicals_formed": "CS[S] + [CH2]C(C)=O", "bond_dissociation_enthalpy_kcal_per_mol": 52.7}